Proton affinities, calculated (isolated molecules, 298.15 K, ±0.5 kcal/mol)

NCCNS(=O)(=O)CC(N)=O:

| ion formed | atom | proton affinity (kcal/mol) |
| --- | --- | --- |
| NC(=O)CS(=O)(=O)NCC[NH3+] | N | 230.4 |

CSc1ccc(C(C)=O)[nH]1:

| ion formed | atom | proton affinity (kcal/mol) |
| --- | --- | --- |
| CSc1ccc(C(C)=[OH+])[nH]1 | O | 220.3 |
| C[SH+]c1ccc(C(C)=O)[nH]1 | S | 195.5 |

C#CCC1CCC(N)C1:

| ion formed | atom | proton affinity (kcal/mol) |
| --- | --- | --- |
| C#CCC1CCC([NH3+])C1 | N | 229.3 |

O=C(CCO)CC1CCC1:

| ion formed | atom | proton affinity (kcal/mol) |
| --- | --- | --- |
| OCCC(=[OH+])CC1CCC1 | O | 209.8 |

N=C(Br)CC(F)(F)F:

| ion formed | atom | proton affinity (kcal/mol) |
| --- | --- | --- |
| [NH2+]=C(Br)CC(F)(F)F | N | 202.4 |

C=Cc1ccc2nc(S)[nH]c2c1:

| ion formed | atom | proton affinity (kcal/mol) |
| --- | --- | --- |
| C=Cc1ccc2nc([SH2+])[nH]c2c1 | S | 180.6 |

Cc1cncc(C(N)=O)c1:

| ion formed | atom | proton affinity (kcal/mol) |
| --- | --- | --- |
| Cc1c[nH+]cc(C(N)=O)c1 | N | 222.8 |
| Cc1cncc(C(N)=[OH+])c1 | O | 208.9 |

Sc1ccc(Cc2ccccc2)o1:

| ion formed | atom | proton affinity (kcal/mol) |
| --- | --- | --- |
| [SH2+]c1ccc(Cc2ccccc2)o1 | S | 187.2 |